Computed bond strengths of O=CCSCC=O (isolated molecules, 298.15 K, ±0.4 kcal/mol)

bond	radicals formed	bond dissociation enthalpy (kcal/mol)
C-H	O=[C]CSCC=O + hydrogen atom ([H])	88.7
C-H	O=C[CH]SCC=O + hydrogen atom ([H])	83.6
C-C	formyl radical ([CH]=O) + [CH2]SCC=O	75.8
C-S	[CH2]C=O + O=CC[S]	67.0